**Tautomeric equilibria, computed (isolated molecules, 298.15 K, ±1.7 kJ/mol)**

{"tautomer_a": "C=C(C)C=C(O)C(N)O", "tautomer_b": "C=C(C)CC(O)C(N)=O", "delta_h_a_to_b_kj_per_mol": -95, "delta_g_a_to_b_kj_per_mol": -94}
{"tautomer_a": "CC(C)=CC(O)C(=N)O", "tautomer_b": "C=C(C)CC(O)C(N)=O", "delta_h_a_to_b_kj_per_mol": -57, "delta_g_a_to_b_kj_per_mol": -52}
{"tautomer_a": "C=C(C)CC(=O)C(N)O", "tautomer_b": "C=C(C)CC(O)C(N)=O", "delta_h_a_to_b_kj_per_mol": -62, "delta_g_a_to_b_kj_per_mol": -60}
{"tautomer_a": "CC(C)=CC(O)=C(N)O", "tautomer_b": "C=C(C)CC(O)C(N)=O", "delta_h_a_to_b_kj_per_mol": -83, "delta_g_a_to_b_kj_per_mol": -82}
{"tautomer_a": "C=CCC(O)C=CO", "tautomer_b": "C=CCC(O)CC=O", "delta_h_a_to_b_kj_per_mol": -36, "delta_g_a_to_b_kj_per_mol": -38}
{"tautomer_a": "CC#CC(O)C=C(O)O", "tautomer_b": "CC#CC(O)CC(=O)O", "delta_h_a_to_b_kj_per_mol": -101, "delta_g_a_to_b_kj_per_mol": -100}
{"tautomer_a": "CC(O)=C(C)O", "tautomer_b": "CC(=O)C(C)O", "delta_h_a_to_b_kj_per_mol": -42, "delta_g_a_to_b_kj_per_mol": -42}
{"tautomer_a": "C=C(O)C(C)O", "tautomer_b": "CC(=O)C(C)O", "delta_h_a_to_b_kj_per_mol": -54, "delta_g_a_to_b_kj_per_mol": -56}